**Calculated tautomers (gas phase, 298.15 K, ±0.018 to 0.04 eV)**

tautomer A                              tautomer B                         ΔH (A to B) (eV)  ΔG (A to B) (eV)
C#CCC(O)NC(=C)O                         C#CCC(O)NC(C)=O                    -1.085            -1.116
C#CCC(O)N=C(C)O                         C#CCC(O)NC(C)=O                    -0.527            -0.562
NC=C(N)C(O)OCC(=O)O                     NCC(N)C(=O)OCC(=O)O                -0.836            -0.818
NCC(N)=C(O)OC=C(O)O                     NCC(N)C(=O)OCC(=O)O                -1.988            -1.993
N=CC(N)C(O)OC=C(O)O                     NCC(N)C(=O)OCC(=O)O                -1.768            -1.787
NCC(N)C(=O)OC=C(O)O                     NCC(N)C(=O)OCC(=O)O                -0.991            -1.004
C1CNc2[nH]nnc2C1                        C1CNc2nn[nH]c2C1                   -0.050            -0.046
C1CNc2n[nH]nc2C1                        C1CNc2nn[nH]c2C1                   0.220             0.223
C1CN=C2NNN=C2C1                         C1CNc2nn[nH]c2C1                   -0.771            -0.769
C=C(O)Oc1ccsc1                          CC(=O)Oc1ccsc1                     -1.141            -1.154
COC(=O)C(O)=C(O)OC=C(N)O                COC(=O)C(O)C(=O)OCC(N)=O           -1.685            -1.678
COC(=O)C(O)=C(O)OCC(=N)O                COC(=O)C(O)C(=O)OCC(N)=O           -1.153            -1.157
COC(=O)C(=O)C(O)OCC(N)=O                COC(=O)C(O)C(=O)OCC(N)=O           -0.738            -0.735
COC(O)C(=O)C(=O)OC=C(N)O                COC(=O)C(O)C(=O)OCC(N)=O           -1.891            -1.848
O=C(C=CO)OC=[N+]([O-])O                 O=CCC(=O)OC[N+](=O)[O-]            -0.555            -0.585
O=C(C=CO)OC[N+](=O)[O-]                 O=CCC(=O)OC[N+](=O)[O-]            0.157             0.104
O=CC=C(O)OC=[N+]([O-])O                 O=CCC(=O)OC[N+](=O)[O-]            -0.984            -1.026
CCN=C(O)NCC(C)(C)C                      CCNC(=O)NCC(C)(C)C                 -0.754            -0.735
CCNC(O)=NCC(C)(C)C                      CCNC(=O)NCC(C)(C)C                 -0.710            -0.711
Clc1cc(Cc2ccccc2)n[nH]1                 Clc1cc(Cc2ccccc2)[nH]n1            -0.062            -0.059
OC(=Nc1ccc2ncnnc2c1)c1noc2cnccc12       O=C(Nc1ccc2ncnnc2c1)c1noc2cnccc12  -0.522            -0.529
O=C(N=c1ccc2ncn[nH]c-2c1)c1noc2cnccc12  O=C(Nc1ccc2ncnnc2c1)c1noc2cnccc12  -0.993            -0.991
COc1cc(C2CC2)n[nH]1                     COc1cc(C2CC2)[nH]n1                -0.087            -0.090
OC1=NC(Cc2ccccc2)C1OC(F)(F)F            O=C1NC(Cc2ccccc2)C1OC(F)(F)F       -0.621            -0.642
OC1=C(OC(F)(F)F)C(Cc2ccccc2)N1          O=C1NC(Cc2ccccc2)C1OC(F)(F)F       -1.332            -1.330